Conformers (computed, gas phase, atoms numbered as in the SMILES, hydrogens last, ±0.4 kJ/mol):

**CC(C)C1CCCCCCC1**

| conformer | shape | energy above the lowest (kJ/mol) |
| --- | --- | --- |
| 1 | C1-C2-C4-C5 71° | 0.00 |
| 2 | C1-C2-C4-C5 179° | 5.47 |
| 3 | C1-C2-C4-C5 -48° | 6.78 |
| 4 | C1-C2-C4-C5 51° | 7.64 |
| 5 | C1-C2-C4-C5 -57° | 9.18 |

**COc1ccc2cc(C#N)oc2c1**

| conformer | shape | energy above the lowest (kJ/mol) |
| --- | --- | --- |
| 1 | C1-O2-C3-C4 179° | 0.00 |
| 2 | C1-O2-C3-C4 1° | 4.19 |

**NCC=C=CBr**

| conformer | shape | energy above the lowest (kJ/mol) |
| --- | --- | --- |
| 1 | H7-N1-C2-C3 -61°; N1-C2-C3-C4 -115° | 0.00 |
| 2 | H7-N1-C2-C3 -174°; N1-C2-C3-C4 -123° | 0.27 |
| 3 | H7-N1-C2-C3 70°; N1-C2-C3-C4 -126° | 0.64 |
| 4 | H7-N1-C2-C3 57°; N1-C2-C3-C4 -5° | 1.41 |
| 5 | H7-N1-C2-C3 -65°; N1-C2-C3-C4 -122° | 7.16 |

12
NCC=C=CBr conformer 1, 0.00 kJ/mol
N -2.0827 -0.7050 0.1022
C -0.7062 -0.9540 0.5158
C 0.1257 0.2949 0.6826
C 1.1559 0.5831 -0.0712
C 2.1685 0.8470 -0.8436
Br 1.9528 1.7838 -2.4801
H -2.5679 -0.1488 0.7939
H -2.0915 -0.1724 -0.7580
H -0.7320 -1.4988 1.4598
H -0.2351 -1.6019 -0.2208
H -0.1769 0.9985 1.4520
H 3.1893 0.5737 -0.6325

12
NCC=C=CBr conformer 2, 0.27 kJ/mol
N -0.3045 -0.5299 -2.0718
C 0.6304 -0.0654 -1.0502
C 0.2806 -0.7063 0.2625
C 0.0046 -0.0276 1.3468
C -0.2764 0.6624 2.4129
Br -2.0508 1.2110 2.8033
H -0.0252 -0.1934 -2.9830
H -1.2283 -0.1611 -1.8883
H 1.6290 -0.3930 -1.3439
H 0.6612 1.0201 -0.9218
H 0.2362 -1.7895 0.2813
H 0.4433 0.9726 3.1523

12
NCC=C=CBr conformer 3, 0.64 kJ/mol
N 1.8347 -0.4292 1.1902
C 0.9700 0.5002 0.4672
C -0.4561 0.0439 0.5818
C -1.2393 -0.1541 -0.4480
C -2.0121 -0.3345 -1.4784
Br -3.0834 1.0668 -2.1792
H 1.8718 -1.3169 0.7070
H 2.7795 -0.0726 1.2284
H 1.0608 1.4757 0.9479
H 1.2225 0.6281 -0.5890
H -0.8287 -0.1421 1.5829
H -2.1197 -1.2653 -2.0106

12
NCC=C=CBr conformer 4, 1.41 kJ/mol
N -1.6070 0.1806 -0.2709
C -1.0058 -0.6022 0.7952
C 0.4780 -0.3883 0.8730
C 1.1581 0.3326 0.0189
C 1.8169 1.0442 -0.8463
Br 2.5250 0.2803 -2.4355
H -1.1728 -0.0417 -1.1578
H -2.5890 -0.0403 -0.3557
H -1.4486 -0.2936 1.7441
H -1.1742 -1.6838 0.7099
H 1.0052 -0.8873 1.6783
H 2.0142 2.0995 -0.7531

**CS/C=C/C=C/C=C\O**

| conformer | shape | energy above the lowest (kJ/mol) |
| --- | --- | --- |
| 1 | C1-S2-C3-C4 179°; C3-C4-C5-C6 -179°; C5-C6-C7-C8 -180°; C7-C8-O9-H19 0° | 0.00 |
| 2 | C1-S2-C3-C4 -180°; C3-C4-C5-C6 -180°; C5-C6-C7-C8 -180°; C7-C8-O9-H19 179° | 1.85 |
| 3 | C1-S2-C3-C4 151°; C3-C4-C5-C6 179°; C5-C6-C7-C8 -38°; C7-C8-O9-H19 -6° | 4.69 |
| 4 | C1-S2-C3-C4 -168°; C3-C4-C5-C6 178°; C5-C6-C7-C8 -39°; C7-C8-O9-H19 -6° | 5.22 |
| 5 | C1-S2-C3-C4 -149°; C3-C4-C5-C6 179°; C5-C6-C7-C8 0°; C7-C8-O9-H19 -180° | 8.85 |

19
CS/C=C/C=C/C=C\O conformer 1, 0.00 kJ/mol
C 4.4043 -0.0577 1.4362
S 2.7672 -0.1585 2.1779
C 1.7808 -0.0287 0.7475
C 0.4368 -0.0778 0.7634
C -0.3663 0.0381 -0.4280
C -1.7157 0.0012 -0.4324
C -2.5220 0.1181 -1.6243
C -3.8640 0.0937 -1.6669
O -4.7094 -0.0434 -0.6127
H 4.5662 -0.8790 0.7430
H 5.1178 -0.1363 2.2524
H 4.5437 0.8962 0.9340
H 2.3144 0.1018 -0.1872
H -0.0833 -0.2084 1.7068
H 0.1585 0.1626 -1.3701
H -2.2101 -0.1241 0.5274
H -2.0114 0.2364 -2.5701
H -4.4082 0.1872 -2.5937
H -4.1993 -0.1215 0.1968

19
CS/C=C/C=C/C=C\O conformer 2, 1.85 kJ/mol
C 1.3853 3.2147 -3.1460
S 0.3573 1.7369 -3.1296
C 0.5008 1.2932 -1.4489
C -0.1013 0.2183 -0.9102
C 0.0240 -0.1422 0.4808
C -0.5743 -1.2208 1.0282
C -0.4471 -1.5860 2.4192
C -1.0355 -2.6555 2.9713
O -1.8210 -3.4953 2.2337
H 2.4085 2.9760 -2.8671
H 0.9802 3.9744 -2.4825
H 1.3733 3.5913 -4.1654
H 1.1169 1.9440 -0.8386
H -0.7142 -0.4224 -1.5357
H 0.6373 0.4990 1.1069
H -1.1870 -1.8588 0.4024
H 0.1573 -0.9673 3.0682
H -0.9172 -2.9002 4.0178
H -2.1431 -4.1993 2.7956

19
CS/C=C/C=C/C=C\O conformer 3, 4.69 kJ/mol
C -0.3465 0.0920 -4.3402
S 1.0139 0.4525 -3.2143
C 0.1958 0.2486 -1.6886
C 0.8208 -0.1462 -0.5663
C 0.1677 -0.2039 0.7226
C 0.7864 -0.6226 1.8473
C 0.1980 -0.6880 3.1791
C -0.6599 0.2042 3.6966
O -1.1213 1.3227 3.0876
H -1.1920 0.7445 -4.1344
H -0.6474 -0.9492 -4.2646
H 0.0170 0.2916 -5.3448
H -0.8528 0.5280 -1.6668
H 1.8658 -0.4335 -0.6105
H -0.8860 0.0586 0.7489
H 1.8160 -0.9550 1.7585
H 0.5221 -1.4812 3.8376
H -1.0458 0.1097 4.7001
H -0.6518 1.4271 2.2520

19
CS/C=C/C=C/C=C\O conformer 4, 5.22 kJ/mol
C -3.0974 -2.5758 1.5594
S -1.3096 -2.6259 1.7711
C -0.8771 -1.1489 0.9543
C 0.3838 -0.8167 0.6275
C 0.7220 0.4450 0.0085
C 1.9849 0.8199 -0.2888
C 2.3725 2.0657 -0.9405
C 1.7034 2.6567 -1.9417
O 0.5698 2.2003 -2.5280
H -3.3668 -2.6349 0.5083
H -3.5079 -1.6733 2.0056
H -3.4980 -3.4413 2.0806
H -1.6947 -0.4673 0.7458
H 1.1949 -1.5067 0.8349
H -0.1003 1.1311 -0.1750
H 2.7895 0.1466 -0.0101
H 3.3048 2.5267 -0.6473
H 2.0484 3.5716 -2.3985
H 0.3779 1.3272 -2.1662

**CS/C=C/C=C\C=C/O**

| conformer | shape | energy above the lowest (kJ/mol) |
| --- | --- | --- |
| 1 | C1-S2-C3-C4 -2°; C3-C4-C5-C6 -174°; C5-C6-C7-C8 49°; C7-C8-O9-H19 0° | 0.00 |
| 2 | C1-S2-C3-C4 179°; C3-C4-C5-C6 -180°; C5-C6-C7-C8 180°; C7-C8-O9-H19 0° | 9.31 |
| 3 | C1-S2-C3-C4 -173°; C3-C4-C5-C6 175°; C5-C6-C7-C8 -50°; C7-C8-O9-H19 0° | 10.33 |
| 4 | C1-S2-C3-C4 -149°; C3-C4-C5-C6 180°; C5-C6-C7-C8 180°; C7-C8-O9-H19 178° | 10.45 |
| 5 | C1-S2-C3-C4 180°; C3-C4-C5-C6 -180°; C5-C6-C7-C8 180°; C7-C8-O9-H19 179° | 11.38 |

19
CS/C=C/C=C\C=C/O conformer 1, 0.00 kJ/mol
C -1.7267 0.2050 2.4146
S -1.3334 1.9446 2.2154
C -0.1745 1.8927 0.9282
C 0.3189 0.8073 0.3027
C 1.2899 0.9062 -0.7688
C 1.7351 -0.1301 -1.5120
C 1.2521 -1.5101 -1.4531
C -0.0345 -1.8871 -1.4850
O -1.1158 -1.0744 -1.5559
H -2.4762 0.1486 3.1993
H -2.1334 -0.2034 1.4915
H -0.8463 -0.3583 2.7163
H 0.1507 2.8840 0.6332
H 0.0044 -0.1853 0.5959
H 1.7096 1.8878 -0.9569
H 2.5330 0.0668 -2.2184
H 1.9826 -2.3073 -1.4792
H -0.3222 -2.9278 -1.4836
H -0.8134 -0.1589 -1.5842

19
CS/C=C/C=C\C=C/O conformer 2, 9.31 kJ/mol
C -4.5180 0.2517 -0.0859
S -3.0240 1.2503 0.0247
C -1.8175 -0.0047 -0.0311
C -0.4936 0.2315 0.0067
C 0.4763 -0.8372 -0.0370
C 1.8212 -0.6953 -0.0036
C 2.5450 0.5534 0.0814
C 3.8829 0.6685 0.1188
O 4.7902 -0.3401 0.0851
H -5.3547 0.9447 -0.0570
H -4.5465 -0.3000 -1.0221
H -4.5906 -0.4286 0.7587
H -2.1920 -1.0201 -0.0975
H -0.1435 1.2545 0.0729
H 0.0743 -1.8416 -0.1022
H 2.3961 -1.6143 -0.0459
H 1.9930 1.4804 0.1200
H 4.3707 1.6285 0.1828
H 4.3305 -1.1815 0.0310

19
CS/C=C/C=C\C=C/O conformer 3, 10.33 kJ/mol
C -2.6934 -2.8111 1.2340
S -1.6617 -2.2308 -0.1232
C -1.0281 -0.7738 0.5880
C -0.2841 0.1242 -0.0830
C 0.2246 1.3249 0.5476
C 1.0503 2.2262 -0.0274
C 1.6834 2.1090 -1.3414
C 2.3636 1.0390 -1.7786
O 2.5701 -0.1178 -1.1074
H -3.1718 -3.7247 0.8912
H -3.4590 -2.0793 1.4780
H -2.0895 -3.0344 2.1100
H -1.2553 -0.6224 1.6378
H -0.0652 -0.0331 -1.1329
H -0.1284 1.5258 1.5530
H 1.2671 3.1300 0.5300
H 1.6908 2.9774 -1.9855
H 2.8478 1.0285 -2.7434
H 2.1387 -0.0577 -0.2469

19
CS/C=C/C=C\C=C/O conformer 4, 10.45 kJ/mol
C -4.2775 -1.2722 -0.6559
S -2.8234 -1.7331 0.3037
C -1.9084 -0.2536 0.1805
C -0.5640 -0.2190 0.1834
C 0.1827 1.0188 0.1952
C 1.5297 1.1309 0.2057
C 2.4687 0.0309 0.2216
C 3.7988 0.1928 0.2251
O 4.3715 1.4313 0.2068
H -4.9757 -2.1025 -0.5877
H -4.0181 -1.1039 -1.6977
H -4.7437 -0.3832 -0.2369
H -2.4848 0.6661 0.1693
H -0.0227 -1.1572 0.1801
H -0.4035 1.9303 0.1911
H 1.9589 2.1238 0.2048
H 2.1124 -0.9880 0.2316
H 4.4759 -0.6501 0.2396
H 5.3232 1.3378 0.2396

**O=C(O)CCC(=O)OC(=O)C[SiH3]**

| conformer | shape | energy above the lowest (kJ/mol) |
| --- | --- | --- |
| 1 | O1-C2-O3-H13 0°; O1-C2-C4-C5 -8°; C2-C4-C5-C6 -66°; C4-C5-C6-O7 -22°; C5-C6-O8-C9 37° | 0.00 |
| 2 | O1-C2-O3-H13 1°; O1-C2-C4-C5 -11°; C2-C4-C5-C6 -67°; C4-C5-C6-O7 -13°; C5-C6-O8-C9 156° | 0.73 |
| 3 | O1-C2-O3-H13 0°; O1-C2-C4-C5 2°; C2-C4-C5-C6 -179°; C4-C5-C6-O7 -2°; C5-C6-O8-C9 150° | 4.36 |
| 4 | O1-C2-O3-H13 0°; O1-C2-C4-C5 -3°; C2-C4-C5-C6 173°; C4-C5-C6-O7 -56°; C5-C6-O8-C9 -59° | 4.38 |
| 5 | O1-C2-O3-H13 1°; O1-C2-C4-C5 -5°; C2-C4-C5-C6 -66°; C4-C5-C6-O7 -23°; C5-C6-O8-C9 36° | 5.25 |